Bond strengths, calculated (gas phase, 298.15 K, ±2 kJ/mol):

O=C(O)c1cncc(F)c1

bond: radicals formed, bond dissociation enthalpy (kJ/mol)
C-F: O=C(O)c1c[c]cnc1 + [F], 523.9
C-H: O=C(O)c1[c]c(F)cnc1 + [H], 486.5
O-H: [O]C(=O)c1cncc(F)c1 + [H], 464.2
C-O: O=[C]c1cncc(F)c1 + [OH], 460.8
C-H: O=C(O)c1[c]ncc(F)c1 + [H], 458.3
C-H: O=C(O)c1cn[c]c(F)c1 + [H], 453.8
C-C: O=[C]O + Fc1c[c]cnc1, 442.5

O=C(O)c1cncc(O)c1

C-H: O=C(O)c1[c]c(O)cnc1 + [H], 479.0
C-O: O=C(O)c1c[c]cnc1 + [OH], 466.2
O-H: [O]C(=O)c1cncc(O)c1 + [H], 462.3
C-O: O=[C]c1cncc(O)c1 + [OH], 460.1
C-H: O=C(O)c1[c]ncc(O)c1 + [H], 458.0
C-H: O=C(O)c1cn[c]c(O)c1 + [H], 445.3
C-C: O=[C]O + Oc1c[c]cnc1, 443.5
O-H: [O]c1cncc(C(=O)O)c1 + [H], 376.1